Bond lengths and angles (computed, gas phase, atoms numbered as in the SMILES, hydrogens last)

C1C[C@H]2CSCS[C@H]2C1:

bond: length (Å)
- C1-C2: 1.545
- C2-C3: 1.531
- C3-C4: 1.523
- C4-S5: 1.805
- S5-C6: 1.799
- C6-S7: 1.801
- S7-C8: 1.816
- C8-C9: 1.528
- C9-C1: 1.543
- C8-C3: 1.532

angle: value (degrees)
- C2-C1-C9: 105.9
- C1-C2-C3: 105.2
- C2-C3-C4: 116.3
- C2-C3-C8: 104.0
- C4-C3-C8: 117.0
- C3-C4-S5: 115.5
- C4-S5-C6: 97.3
- S5-C6-S7: 114.1
- C6-S7-C8: 99.6
- S7-C8-C9: 107.0
- S7-C8-C3: 114.3
- C9-C8-C3: 101.8
- C8-C9-C1: 104.7

C1C[C@H]2CSCS[C@@H]2C1:

bond: length (Å)
- C1-C2: 1.545
- C2-C3: 1.531
- C3-C4: 1.516
- C4-S5: 1.810
- S5-C6: 1.802
- C6-S7: 1.805
- S7-C8: 1.800
- C8-C9: 1.525
- C9-C1: 1.547
- C8-C3: 1.526

angle: value (degrees)
- C2-C1-C9: 105.9
- C1-C2-C3: 104.8
- C2-C3-C4: 114.7
- C2-C3-C8: 101.6
- C4-C3-C8: 113.7
- C3-C4-S5: 113.0
- C4-S5-C6: 99.0
- S5-C6-S7: 115.5
- C6-S7-C8: 97.1
- S7-C8-C9: 112.8
- S7-C8-C3: 114.5
- C9-C8-C3: 103.3
- C8-C9-C1: 104.2

N#C[C@@H]1C=C[C@@H](CF)C=C1:

bond: length (Å)
- N1#C2: 1.156
- C2-C3: 1.473
- C3-C4: 1.506
- C4=C5: 1.331
- C5-C6: 1.498
- C6-C7: 1.522
- C7-F8: 1.386
- C6-C9: 1.498
- C9=C10: 1.331
- C10-C3: 1.506

angle: value (degrees)
- N1-C2-C3: 179.9
- C2-C3-C4: 110.3
- C2-C3-C10: 110.0
- C4-C3-C10: 112.9
- C3-C4-C5: 123.2
- C4-C5-C6: 124.1
- C5-C6-C7: 110.8
- C5-C6-C9: 112.6
- C7-C6-C9: 109.5
- C6-C7-F8: 109.6
- C6-C9-C10: 124.2
- C9-C10-C3: 123.1

CC(=O)[C@H]1C[C@@H](Cc2cnncn2)CCC[C@H](C(F)F)C1:

bond: length (Å)
- C1-C2: 1.510
- C2=O3: 1.213
- C2-C4: 1.526
- C4-C5: 1.534
- C5-C6: 1.528
- C6-C7: 1.543
- C7-C8: 1.495
- C8:C9: 1.403
- C9:N10: 1.323
- N10:N11: 1.337
- N11:C12: 1.326
- C12:N13: 1.341
- C6-C14: 1.537
- C14-C15: 1.537
- C15-C16: 1.530
- C16-C17: 1.530
- C17-C18: 1.512
- C18-F19: 1.366
- C18-F20: 1.362
- C17-C21: 1.539
- C21-C4: 1.528
- N13:C8: 1.326

angle: value (degrees)
- C1-C2-O3: 120.7
- C1-C2-C4: 117.8
- O3-C2-C4: 121.5
- C2-C4-C5: 108.1
- C2-C4-C21: 109.9
- C5-C4-C21: 116.2
- C4-C5-C6: 116.8
- C5-C6-C7: 108.9
- C5-C6-C14: 115.5
- C7-C6-C14: 109.1
- C6-C7-C8: 112.8
- C7-C8-C9: 121.1
- C7-C8-N13: 119.8
- C9-C8-N13: 119.1

C=C(CC)[C@]12CC[C@H](Cl)NCC[C@]1(N)CCC[C@@H](C)C2:

bond: length (Å)
- C1=C2: 1.338
- C2-C3: 1.516
- C3-C4: 1.522
- C2-C5: 1.540
- C5-C6: 1.564
- C6-C7: 1.538
- C7-C8: 1.516
- C8-Cl9: 1.869
- C8-N10: 1.414
- N10-C11: 1.468
- C11-C12: 1.529
- C12-C13: 1.556
- C13-N14: 1.485
- C13-C15: 1.549
- C15-C16: 1.527
- C16-C17: 1.523
- C17-C18: 1.523
- C18-C19: 1.526
- C18-C20: 1.534
- C13-C5: 1.588
- C20-C5: 1.554

angle: value (degrees)
- C1-C2-C3: 119.0
- C1-C2-C5: 121.5
- C3-C2-C5: 119.0
- C2-C3-C4: 116.0
- C2-C5-C6: 102.8
- C2-C5-C13: 114.1
- C2-C5-C20: 111.9
- C6-C5-C13: 113.5
- C6-C5-C20: 103.5
- C13-C5-C20: 110.4
- C5-C6-C7: 118.6
- C6-C7-C8: 117.2
- C7-C8-Cl9: 107.8
- C7-C8-N10: 116.0

C=C(CC)[C@]12CC[C@H](Cl)NCC[C@@]1(N)CCC[C@@H](C)C2:

bond: length (Å)
- C1=C2: 1.337
- C2-C3: 1.522
- C3-C4: 1.522
- C2-C5: 1.558
- C5-C6: 1.566
- C6-C7: 1.532
- C7-C8: 1.513
- C8-Cl9: 1.814
- C8-N10: 1.436
- N10-C11: 1.455
- C11-C12: 1.529
- C12-C13: 1.562
- C13-N14: 1.472
- C13-C15: 1.550
- C15-C16: 1.535
- C16-C17: 1.533
- C17-C18: 1.527
- C18-C19: 1.526
- C18-C20: 1.537
- C13-C5: 1.596
- C20-C5: 1.542

angle: value (degrees)
- C1-C2-C3: 119.1
- C1-C2-C5: 125.0
- C3-C2-C5: 115.7
- C2-C3-C4: 116.0
- C2-C5-C6: 101.4
- C2-C5-C13: 113.7
- C2-C5-C20: 108.0
- C6-C5-C13: 113.8
- C6-C5-C20: 108.9
- C13-C5-C20: 110.6
- C5-C6-C7: 121.7
- C6-C7-C8: 113.6
- C7-C8-Cl9: 109.7
- C7-C8-N10: 111.9